**Geometry and vibrations, computed (isolated molecules, Å, at the energy minimum)**

**CC[C@]1(C)C[C@]([C@H](SC)[C@@H](B(O)OC)n2cnnn2)(S(N)(=O)=O)N1, C11H23BN6O4S2**

Harmonic vibrations (cm^-1): 23, 33, 51, 60, 64, 75, 81, 83, 95, 116, 117, 126, 137, 158, 161, 178, 186, 200, 210, 222, 227, 238, 247, 266, 282, 285, 300, 311, 316, 363, 379, 401, 422, 443, 468, 487, 509, 519, 558, 580, 644, 655, 670, 689, 697, 732, 733, 740, 784, 792, 803, 850, 867, 878, 884, 907, 928, 953, 966, 983, 987, 988, 1010, 1014, 1017, 1039, 1047, 1067, 1074, 1082, 1097, 1116, 1119, 1155, 1173, 1181, 1191, 1193, 1194, 1204, 1221, 1236, 1243, 1256, 1273, 1281, 1303, 1318, 1331, 1342, 1357, 1367, 1387, 1401, 1408, 1422, 1427, 1437, 1462, 1474, 1488, 1491, 1498, 1499, 1503, 1508, 1509, 1510, 1516, 1522, 1528, 1592, 3038, 3042, 3045, 3052, 3052, 3068, 3086, 3105, 3105, 3114, 3122, 3130, 3131, 3136, 3142, 3154, 3166, 3166, 3300, 3319, 3496, 3526, 3638
Zero-point energy: 237.8 kcal/mol
Entropy at 298.15 K (vibrations below 60 cm^-1 counted as 60): 724.6 J/(mol K)
Rotational constants (GHz): 0.294, 0.174, 0.144

47
CC[C@]1(C)C[C@]([C@H](SC)[C@@H](B(O)OC)n2cnnn2)(S(N)(=O)=O)N1 C11H23BN6O4S2
C -4.3281 1.0113 0.6146
C -3.6166 -0.3051 0.3249
C -2.2401 -0.1384 -0.3048
C -2.3242 0.5515 -1.6530
C -1.3721 -1.4244 -0.2855
C -0.4480 -0.7105 0.7330
C 1.0444 -0.6019 0.3687
S 2.0236 0.3786 1.5627
C 3.2680 -0.8329 2.0576
C 1.3193 -0.0523 -1.0569
B 1.3693 1.5524 -1.1645
O 0.3966 2.3224 -0.6414
O 2.3878 2.1025 -1.8686
C 2.4243 3.5207 -2.0140
N 2.5423 -0.6880 -1.5272
C 3.8326 -0.3324 -1.4572
N 4.5788 -1.3329 -1.8702
N 3.7094 -2.3251 -2.1949
N 2.4920 -1.9553 -1.9853
S -0.5430 -1.3875 2.4437
N -1.9287 -2.2764 2.5021
O -0.7671 -0.2801 3.3209
O 0.5464 -2.2998 2.6032
N -1.2378 0.5280 0.6016
H -3.7176 1.6681 1.2365
H -5.2576 0.8293 1.1507
H -4.5730 1.5519 -0.2972
H -4.2204 -0.9133 -0.3535
H -3.5119 -0.8780 1.2445
H -2.9929 -0.0029 -2.3125
H -2.7032 1.5670 -1.5492
H -1.3481 0.6141 -2.1295
H -1.8787 -2.3036 0.0973
H -0.8846 -1.6710 -1.2247
H 1.4350 -1.6190 0.4088
H 3.8205 -1.1986 1.1949
H 3.9515 -0.3024 2.7169
H 2.8007 -1.6526 2.5937
H 0.5528 -0.4136 -1.7453
H -0.2719 1.7900 -0.1513
H 1.5735 3.8652 -2.5982
H 3.3466 3.7666 -2.5305
H 2.4019 4.0062 -1.0407
H 4.1700 0.6308 -1.1290
H -2.4990 -1.9648 3.2757
H -1.7262 -3.2655 2.5457
H -1.5963 0.8714 1.4875

**CC[C@]1(C)C[C@@]([C@H](SC)[C@@H](B(O)OC)n2cnnn2)(S(N)(=O)=O)N1, C11H23BN6O4S2**

Harmonic vibrations (cm^-1): 28, 32, 47, 57, 58, 63, 70, 86, 93, 97, 115, 119, 131, 134, 159, 169, 187, 200, 209, 215, 226, 236, 247, 255, 260, 276, 301, 313, 324, 328, 362, 391, 410, 444, 449, 464, 492, 544, 567, 594, 624, 662, 672, 694, 697, 728, 736, 746, 751, 761, 794, 798, 831, 873, 877, 900, 905, 932, 964, 978, 980, 990, 992, 1001, 1030, 1037, 1051, 1056, 1077, 1082, 1119, 1120, 1126, 1142, 1169, 1175, 1190, 1191, 1195, 1198, 1222, 1238, 1249, 1265, 1270, 1281, 1297, 1324, 1345, 1357, 1363, 1371, 1377, 1393, 1414, 1417, 1434, 1457, 1464, 1469, 1475, 1488, 1490, 1498, 1506, 1506, 1507, 1510, 1512, 1519, 1526, 1595, 3020, 3036, 3038, 3042, 3055, 3072, 3074, 3086, 3086, 3108, 3109, 3126, 3132, 3138, 3146, 3148, 3150, 3154, 3301, 3500, 3527, 3636, 3680
Zero-point energy: 237.5 kcal/mol
Entropy at 298.15 K (vibrations below 60 cm^-1 counted as 60): 735.2 J/(mol K)
Rotational constants (GHz): 0.279, 0.194, 0.148

47
CC[C@]1(C)C[C@@]([C@H](SC)[C@@H](B(O)OC)n2cnnn2)(S(N)(=O)=O)N1 C11H23BN6O4S2
C 0.5044 -3.6680 1.8383
C 1.0530 -2.4959 1.0358
C 0.9783 -1.1642 1.7698
C 1.7773 -1.1621 3.0568
C -0.4600 -0.5913 1.8852
C -0.0082 0.5179 0.9098
C -0.7282 0.7283 -0.4405
S -1.5705 -0.7527 -1.0815
C -3.2292 -0.4430 -0.4499
C 0.2139 1.3143 -1.5373
B 0.7600 0.2075 -2.5694
O 0.4451 0.1364 -3.8755
O 1.6137 -0.6913 -2.0147
C 2.1000 -1.7743 -2.8086
N -0.4671 2.4098 -2.2241
C -0.5222 3.7156 -1.9235
N -1.3270 4.3200 -2.7711
N -1.7707 3.3536 -3.6077
N -1.2657 2.2073 -3.2893
S 0.0363 2.1233 1.7744
N -1.5729 2.4163 2.0241
O 0.5097 3.1267 0.8634
O 0.6492 1.9490 3.0509
N 1.3511 -0.0140 0.8865
H 1.1064 -3.8700 2.7222
H 0.4854 -4.5735 1.2342
H -0.5171 -3.4695 2.1668
H 2.1002 -2.6785 0.7748
H 0.4989 -2.4037 0.0996
H 1.3606 -1.8682 3.7754
H 1.7696 -0.1676 3.4954
H 2.8112 -1.4455 2.8544
H -0.7421 -0.2472 2.8773
H -1.2293 -1.2378 1.4713
H -1.5300 1.4504 -0.2833
H -3.6339 0.4686 -0.8838
H -3.2280 -0.3727 0.6361
H -3.8431 -1.2874 -0.7541
H 1.0692 1.7741 -1.0407
H -0.2673 0.7515 -4.1038
H 2.5793 -2.4767 -2.1336
H 2.8218 -1.4106 -3.5361
H 1.2799 -2.2601 -3.3319
H 0.0154 4.1581 -1.1057
H -1.7882 2.4042 3.0112
H -1.8534 3.2848 1.5900
H 1.6642 -0.2919 -0.0376

**CC[C@]1(C)CC[C@H](F)C[C@@H]1C(F)(F)F, C10H16F4**

Harmonic vibrations (cm^-1): 46, 78, 88, 132, 163, 194, 217, 252, 276, 286, 309, 316, 326, 343, 353, 394, 442, 472, 504, 522, 559, 588, 629, 707, 718, 786, 804, 858, 910, 925, 945, 979, 1012, 1027, 1045, 1060, 1075, 1082, 1090, 1133, 1146, 1168, 1192, 1211, 1217, 1239, 1284, 1288, 1303, 1319, 1337, 1345, 1356, 1383, 1395, 1400, 1416, 1418, 1423, 1425, 1489, 1492, 1501, 1510, 1514, 1517, 1520, 1525, 3016, 3030, 3033, 3040, 3046, 3050, 3053, 3070, 3090, 3095, 3102, 3109, 3118, 3122, 3125, 3142
Zero-point energy: 159.0 kcal/mol
Entropy at 298.15 K (vibrations below 60 cm^-1 counted as 60): 479.4 J/(mol K)
Rotational constants (GHz): 0.788, 0.604, 0.427

30
CC[C@]1(C)CC[C@H](F)C[C@@H]1C(F)(F)F C10H16F4
C -0.5334 1.0684 -2.4776
C 0.4136 0.6293 -1.3664
C -0.1377 -0.4706 -0.4387
C -0.3292 -1.7673 -1.2332
C -1.5189 -0.0964 0.1306
C -1.5097 1.1218 1.0449
C -0.5938 0.8503 2.2114
F -0.5235 1.9750 3.0290
C 0.8037 0.5018 1.7542
C 0.7839 -0.6955 0.7934
C 2.2227 -1.0849 0.5059
F 2.9442 -0.0801 -0.0094
F 2.8395 -1.4564 1.6398
F 2.3342 -2.1172 -0.3381
H -0.8431 0.2316 -3.1020
H -0.0364 1.7914 -3.1226
H -1.4300 1.5464 -2.0851
H 0.6957 1.5071 -0.7839
H 1.3353 0.2604 -1.8178
H 0.5445 -2.0189 -1.8284
H -1.1796 -1.6665 -1.9066
H -0.5378 -2.6042 -0.5653
H -2.2149 0.0553 -0.6933
H -1.8970 -0.9585 0.6905
H -1.1530 2.0071 0.5146
H -2.5145 1.3380 1.4077
H -1.0019 0.0432 2.8266
H 1.4206 0.2739 2.6220
H 1.2361 1.3752 1.2662
H 0.3803 -1.5597 1.3315

**CC[C@]1(C)CC[C@@H](F)C[C@@H]1C(F)(F)F, C10H16F4**

Harmonic vibrations (cm^-1): 45, 79, 93, 122, 171, 182, 205, 234, 269, 283, 309, 318, 343, 362, 383, 409, 438, 480, 515, 521, 573, 594, 678, 712, 733, 788, 797, 862, 887, 922, 930, 972, 982, 1013, 1028, 1036, 1065, 1077, 1080, 1131, 1140, 1180, 1196, 1196, 1203, 1236, 1279, 1293, 1301, 1335, 1340, 1368, 1372, 1390, 1393, 1404, 1408, 1418, 1419, 1425, 1478, 1490, 1492, 1499, 1512, 1514, 1519, 1522, 3039, 3040, 3043, 3047, 3048, 3052, 3064, 3078, 3087, 3095, 3098, 3109, 3117, 3117, 3124, 3139
Zero-point energy: 159.0 kcal/mol
Entropy at 298.15 K (vibrations below 60 cm^-1 counted as 60): 478.4 J/(mol K)
Rotational constants (GHz): 0.799, 0.638, 0.453

30
CC[C@]1(C)CC[C@@H](F)C[C@@H]1C(F)(F)F C10H16F4
C -0.2095 1.4716 2.3210
C 0.5892 0.7995 1.2095
C -0.1723 0.6134 -0.1169
C -0.4988 1.9825 -0.7231
C -1.5188 -0.1036 0.0948
C -1.3906 -1.5315 0.6041
C -0.5669 -2.3608 -0.3534
F -1.2759 -2.4734 -1.5566
C 0.7705 -1.7250 -0.6547
C 0.6238 -0.2691 -1.1189
C 2.0009 0.2269 -1.5169
F 2.0103 1.4961 -1.9387
F 2.4888 -0.5106 -2.5282
F 2.8962 0.1424 -0.5206
H -0.5938 2.4428 2.0127
H -1.0536 0.8629 2.6430
H 0.4265 1.6319 3.1904
H 0.9500 -0.1633 1.5752
H 1.4805 1.3954 1.0099
H -0.8665 1.8735 -1.7440
H 0.3642 2.6430 -0.7422
H -1.2834 2.4667 -0.1426
H -2.0491 -0.1192 -0.8606
H -2.1313 0.4855 0.7765
H -2.3733 -1.9885 0.7190
H -0.9047 -1.5538 1.5826
H -0.4294 -3.3778 0.0148
H 1.2723 -2.3085 -1.4250
H 1.3869 -1.7761 0.2435
H 0.0576 -0.2728 -2.0544

**CC[C@]1(C)CCCC[C@@]1(SCCO)S(C)(=O)=O, C12H24O3S2**

Harmonic vibrations (cm^-1): 37, 62, 65, 101, 117, 137, 158, 164, 179, 190, 200, 210, 244, 250, 258, 270, 280, 294, 306, 344, 350, 367, 378, 391, 394, 410, 455, 480, 499, 502, 518, 550, 595, 691, 723, 776, 787, 818, 834, 846, 873, 898, 918, 937, 950, 967, 972, 991, 1002, 1018, 1037, 1042, 1071, 1076, 1091, 1099, 1121, 1157, 1170, 1186, 1194, 1216, 1227, 1234, 1247, 1303, 1307, 1315, 1344, 1348, 1357, 1369, 1377, 1382, 1387, 1388, 1401, 1419, 1426, 1427, 1450, 1460, 1466, 1481, 1487, 1493, 1502, 1508, 1511, 1514, 1515, 1525, 1527, 3008, 3032, 3036, 3037, 3047, 3052, 3053, 3063, 3071, 3074, 3080, 3087, 3094, 3104, 3111, 3114, 3118, 3126, 3133, 3150, 3171, 3188, 3202, 3795
Zero-point energy: 224.2 kcal/mol
Entropy at 298.15 K (vibrations below 60 cm^-1 counted as 60): 582.8 J/(mol K)
Rotational constants (GHz): 0.434, 0.381, 0.318

41
CC[C@]1(C)CCCC[C@@]1(SCCO)S(C)(=O)=O C12H24O3S2
C 0.6064 2.7655 -1.6989
C 0.2350 1.3412 -1.2932
C 0.0387 1.1176 0.2201
C -0.9258 2.1831 0.7645
C 1.4137 1.2827 0.9003
C 1.4220 1.0254 2.3991
C 0.9457 -0.3880 2.6844
C -0.4296 -0.6175 2.0702
C -0.4786 -0.3397 0.5478
S 0.5340 -1.6855 -0.1814
C 0.1148 -1.8893 -1.9414
C 1.3439 -2.4748 -2.6181
O 2.4262 -1.5675 -2.6560
S -2.2360 -0.5801 0.0691
C -2.6014 -2.2888 0.3718
O -3.0561 0.1724 0.9767
O -2.3793 -0.3643 -1.3442
H 0.7908 2.7942 -2.7720
H 1.5104 3.1212 -1.2070
H -0.1956 3.4701 -1.4872
H -0.6801 1.0690 -1.8159
H 1.0232 0.6706 -1.6396
H -1.2469 1.9865 1.7833
H -0.4216 3.1488 0.7530
H -1.8214 2.2594 0.1508
H 2.1234 0.6041 0.4197
H 1.7584 2.2968 0.6998
H 0.7750 1.7429 2.9091
H 2.4292 1.1743 2.7903
H 1.6622 -1.1068 2.2799
H 0.8814 -0.5719 3.7575
H -0.7446 -1.6441 2.2544
H -1.1581 0.0358 2.5493
H -0.1502 -0.9385 -2.3859
H -0.7317 -2.5675 -2.0431
H 1.6344 -3.4117 -2.1312
H 1.0975 -2.7001 -3.6543
H 2.6128 -1.3108 -1.7480
H -2.5153 -2.5082 1.4304
H -3.6406 -2.3708 0.0584
H -1.9663 -2.9352 -0.2223

**CC[C@]1(C)CCCCC[C@]2(F)NCCC[C@H]12, C14H26FN**

Harmonic vibrations (cm^-1): 59, 85, 127, 147, 167, 178, 213, 216, 238, 260, 271, 282, 292, 302, 322, 334, 347, 357, 386, 430, 462, 499, 504, 510, 566, 597, 640, 666, 697, 764, 784, 798, 805, 849, 869, 877, 884, 901, 920, 945, 960, 980, 990, 1018, 1031, 1049, 1063, 1079, 1092, 1103, 1120, 1123, 1140, 1165, 1174, 1190, 1201, 1211, 1233, 1243, 1254, 1276, 1294, 1303, 1320, 1332, 1337, 1348, 1361, 1372, 1374, 1381, 1389, 1392, 1396, 1402, 1407, 1413, 1421, 1428, 1481, 1492, 1493, 1493, 1498, 1502, 1507, 1508, 1513, 1518, 1518, 1521, 1529, 1533, 3012, 3021, 3032, 3035, 3036, 3038, 3042, 3045, 3049, 3051, 3062, 3062, 3071, 3075, 3079, 3082, 3086, 3086, 3104, 3108, 3113, 3122, 3122, 3124, 3132, 3580
Zero-point energy: 243.6 kcal/mol
Entropy at 298.15 K (vibrations below 60 cm^-1 counted as 60): 509.6 J/(mol K)
Rotational constants (GHz): 0.620, 0.556, 0.381

42
CC[C@]1(C)CCCCC[C@]2(F)NCCC[C@H]12 C14H26FN
C 1.0311 3.1427 -0.4638
C 0.2358 1.8671 -0.7280
C -0.0418 0.9777 0.4985
C -0.8881 1.7485 1.5268
C 1.3019 0.6657 1.1900
C 1.2884 -0.3625 2.3342
C 1.9559 -1.6900 1.9926
C 1.2332 -2.5507 0.9627
C 1.1383 -1.9558 -0.4466
C -0.2036 -1.3396 -0.8176
F -1.1054 -2.4779 -0.6748
N -0.1644 -0.9328 -2.1658
C -1.3664 -0.3261 -2.7463
C -2.5763 -0.4903 -1.8429
C -2.2672 0.0589 -0.4497
C -0.8528 -0.2981 0.1069
H 2.0429 2.9305 -0.1229
H 0.5517 3.7795 0.2792
H 1.1134 3.7209 -1.3836
H -0.7176 2.1532 -1.1770
H 0.7608 1.2677 -1.4741
H -1.1762 1.1013 2.3564
H -0.3167 2.5775 1.9423
H -1.7989 2.1601 1.0965
H 2.0446 0.3756 0.4459
H 1.6592 1.6147 1.5906
H 0.2682 -0.5499 2.6767
H 1.8115 0.0625 3.1923
H 2.0603 -2.2748 2.9095
H 2.9724 -1.4890 1.6395
H 1.7641 -3.5012 0.8956
H 0.2309 -2.7964 1.3175
H 1.9347 -1.2393 -0.6331
H 1.2717 -2.7593 -1.1752
H 0.2098 -1.6687 -2.7438
H -1.5494 -0.7780 -3.7208
H -1.1848 0.7387 -2.9159
H -2.8564 -1.5391 -1.7920
H -3.4166 0.0609 -2.2684
H -2.3645 1.1410 -0.5018
H -3.0280 -0.2818 0.2514
H -1.0057 -0.8432 1.0389